Effects of one substituent, computed (gas phase, 298.15 K, machine-learned potential, ±0.5 kcal/mol):

Bond dissociation enthalpy:

substituent	molecule	product	bond dissociation enthalpy (kcal/mol)
fluoro	C#CN1CCOC(F)C1	C#CN1CCO[C](F)C1 + [H]	99.5
methoxy	C#CN1CCOC(OC)C1	C#CN1CCO[C](OC)C1 + [H]	95.7
H	C#CN1CCOCC1	C#CN1C[CH]OCC1 + [H]	97.4
phenyl	C#CN1CCOC(c2ccccc2)C1	C#CN1CCO[C](c2ccccc2)C1 + [H]	87.0
bromo	C#CN1CCOC(Br)C1	C#CN1CCO[C](Br)C1 + [H]	98.1
methylthio	C#CN1CCOC(SC)C1	C#CN1CCO[C](SC)C1 + [H]	92.7
cyclopropyl	C#CN1CCOC(C2CC2)C1	C#CN1CCO[C](C2CC2)C1 + [H]	94.9
amino	C#CN1CCOC(N)C1	C#CN1CCO[C](N)C1 + [H]	96.3
methyl	C#CN1CCOC(C)C1	C#CN1CCO[C](C)C1 + [H]	96.2
ethyl	C#CN1CCOC(CC)C1	C#CN1CCO[C](CC)C1 + [H]	96.5
formyl	C#CN1CCOC(C=O)C1	C#CN1CCO[C](C=O)C1 + [H]	84.0
hydroxy	C#CN1CCOC(O)C1	C#CN1CCO[C](O)C1 + [H]	95.3
hydroxymethyl	C#CN1CCOC(CO)C1	C#CN1CCO[C](CO)C1 + [H]	97.1
tert-butyl	C#CN1CCOC(C(C)(C)C)C1	C#CN1CCO[C](C(C)(C)C)C1 + [H]	96.2
methylsulfonyl	C#CN1CCOC(S(C)(=O)=O)C1	C#CN1CCO[C](S(C)(=O)=O)C1 + [H]	95.5
cyano	C#CN1CCOC(C#N)C1	C#CN1CCO[C](C#N)C1 + [H]	88.7
ethynyl	C#CC1CN(C#C)CCO1	C#C[C]1CN(C#C)CCO1 + [H]	87.0
isopropyl	C#CN1CCOC(C(C)C)C1	C#CN1CCO[C](C(C)C)C1 + [H]	96.0
dimethylamino	C#CN1CCOC(N(C)C)C1	C#CN1CCO[C](N(C)C)C1 + [H]	94.1
trifluoromethyl	C#CN1CCOC(C(F)(F)F)C1	C#CN1CCO[C](C(F)(F)F)C1 + [H]	96.9

substituent	molecule	product	bond dissociation enthalpy (kcal/mol)
chloromethyl	C=C(C)C=C=CCCCl	C=C(C)C=C=C[CH]CCl + [H]	86.1
methoxymethyl	C=C(C)C=C=CCCOC	C=C(C)C=C=C[CH]COC + [H]	87.7
H	C=C(C)C=C=CC	[CH2]C=C=CC(=C)C + [H]	89.1
isopropenyl	C=C(C)C=C=CCC(=C)C	C=C(C)[CH]C=C=CC(=C)C + [H]	80.1
carboxymethyl	C=C(C)C=C=CCCC(=O)O	C=C(C)C=C=C[CH]CC(=O)O + [H]	88.1
4-chlorophenyl	C=C(C)C=C=CCc1ccc(Cl)cc1	C=C(C)C=C=C[CH]c1ccc(Cl)cc1 + [H]	79.3
cyano	C=C(C)C=C=CCC#N	C=C(C)C=C=C[CH]C#N + [H]	82.2
phenyl	C=C(C)C=C=CCc1ccccc1	C=C(C)C=C=C[CH]c1ccccc1 + [H]	79.5

Proton affinity:

substituent	molecule	product	proton affinity (kcal/mol)
formyl	O=CCOC(=O)C(O)[N+](=O)[O-]	O=CCOC(=[OH+])C(O)[N+](=O)[O-]	186.5
carboxy	O=C(O)COC(=O)C(O)[N+](=O)[O-]	O=C(O)COC(=[OH+])C(O)[N+](=O)[O-]	187.1
methylsulfonyl	CS(=O)(=O)COC(=O)C(O)[N+](=O)[O-]	CS(=O)(=O)COC(=[OH+])C(O)[N+](=O)[O-]	183.8
methyl	CCOC(=O)C(O)[N+](=O)[O-]	CCOC(=[OH+])C(O)[N+](=O)[O-]	189.5
hydroxymethyl	O=C(OCCO)C(O)[N+](=O)[O-]	O=[N+]([O-])C(O)C(=[OH+])OCCO	196.1
cyclopropyl	O=C(OCC1CC1)C(O)[N+](=O)[O-]	O=[N+]([O-])C(O)C(=[OH+])OCC1CC1	191.1
vinyl	C=CCOC(=O)C(O)[N+](=O)[O-]	C=CCOC(=[OH+])C(O)[N+](=O)[O-]	190.2
ethyl	CCCOC(=O)C(O)[N+](=O)[O-]	CCCOC(=[OH+])C(O)[N+](=O)[O-]	190.0
phenyl	O=C(OCc1ccccc1)C(O)[N+](=O)[O-]	O=[N+]([O-])C(O)C(=[OH+])OCc1ccccc1	192.2
trifluoromethyl	O=C(OCC(F)(F)F)C(O)[N+](=O)[O-]	O=[N+]([O-])C(O)C(=[OH+])OCC(F)(F)F	180.9
acetyl	CC(=O)COC(=O)C(O)[N+](=O)[O-]	CC(=O)COC(=[OH+])C(O)[N+](=O)[O-]	190.8
nitro	O=C(OC[N+](=O)[O-])C(O)[N+](=O)[O-]	O=[N+]([O-])COC(=[OH+])C(O)[N+](=O)[O-]	177.8
amino	NCOC(=O)C(O)[N+](=O)[O-]	NCOC(=[OH+])C(O)[N+](=O)[O-]	191.0
tert-butyl	CC(C)(C)COC(=O)C(O)[N+](=O)[O-]	CC(C)(C)COC(=[OH+])C(O)[N+](=O)[O-]	191.1
H	COC(=O)C(O)[N+](=O)[O-]	COC(=[OH+])C(O)[N+](=O)[O-]	186.8
fluoro	O=C(OCF)C(O)[N+](=O)[O-]	O=[N+]([O-])C(O)C(=[OH+])OCF	181.0
mercapto	O=C(OCS)C(O)[N+](=O)[O-]	O=[N+]([O-])C(O)C(=[OH+])OCS	186.9
benzyl	O=C(OCCc1ccccc1)C(O)[N+](=O)[O-]	O=[N+]([O-])C(O)C(=[OH+])OCCc1ccccc1	195.3
ethynyl	C#CCOC(=O)C(O)[N+](=O)[O-]	C#CCOC(=[OH+])C(O)[N+](=O)[O-]	187.3
bromo	O=C(OCBr)C(O)[N+](=O)[O-]	O=[N+]([O-])C(O)C(=[OH+])OCBr	182.9